Electron affinities of radicals (calculated, gas phase, 298.15 K, ±3 kJ/mol):

radical: anion | electron affinity (kJ/mol)
[C]#CCOC(=O)NCBr: [C-]#CCOC(=O)NCBr | 330.2
[CH2]C(=O)NCC=Cc1cccc(CO)c1: [CH2-]C(=O)NCC=Cc1cccc(CO)c1 | 199.6
CC(=O)[N]CC=Cc1cccc(CO)c1: CC(=O)[N-]CC=Cc1cccc(CO)c1 | 311.1
CC(=O)NCC=Cc1cccc(C[O])c1: CC(=O)NCC=Cc1cccc(C[O-])c1 | 225.9
COC(=O)c1cccc(S(=O)(=O)[N]CSC)c1: COC(=O)c1cccc(S(=O)(=O)[N-]CSC)c1 | 338.0
[O]Cc1nc(O)cc(-c2ccccc2)n1: [O-]Cc1nc(O)cc(-c2ccccc2)n1 | 211.5
[O]c1cc(-c2ccccc2)nc(CO)n1: [O-]c1cc(-c2ccccc2)nc(CO)n1 | 364.8
COC(=O)[CH]NS(=O)(=O)CCl: COC(=O)[CH-]NS(=O)(=O)CCl | 224.1
COC(=O)C[N]S(=O)(=O)CCl: COC(=O)C[N-]S(=O)(=O)CCl | 346.5
COC(=O)CNS(=O)(=O)[CH]Cl: COC(=O)CNS(=O)(=O)[CH-]Cl | 229.2
[NH]C(=O)c1ccccc1: [NH-]C(=O)c1ccccc1 | 293.4